## Calculated bond dissociation enthalpies (gas phase, 298.15 K, ±0.5 kcal/mol)

### CC(C)c1nc(O)co1

bond: radicals formed, bond dissociation enthalpy (kcal/mol)
C-C: methyl radical ([CH3]) + C[CH]c1nc(O)co1, 74.4
O-H: CC(C)c1nc([O])co1 + hydrogen atom ([H]), 81.7
C-H: C[C](C)c1nc(O)co1 + hydrogen atom ([H]), 82.6
C-H: [CH2]C(C)c1nc(O)co1 + hydrogen atom ([H]), 102.7
C-C: isopropyl radical (C[CH]C) + Oc1co[c]n1, 111.3
C-O: CC(C)c1n[c]co1 + hydroxyl radical ([OH]), 117.4
C-H: CC(C)c1nc(O)[c]o1 + hydrogen atom ([H]), 122.4

### NCc1cscc1C(N)=O

C-N: amino radical ([NH2]) + [CH2]c1cscc1C(N)=O, 78.2
C-H: N[CH]c1cscc1C(N)=O + hydrogen atom ([H]), 84.5
C-N: NCc1cscc1[C]=O + amino radical ([NH2]), 100.4
C-C: [CH2]N + NC(=O)c1[c]csc1, 100.7
N-H: [NH]Cc1cscc1C(N)=O + hydrogen atom ([H]), 102.4
C-C: NCc1[c]csc1 + N[C]=O, 106.9
N-H: [NH]C(=O)c1cscc1CN + hydrogen atom ([H]), 112.8
C-H: NCc1[c]scc1C(N)=O + hydrogen atom ([H]), 117.4
C-H: NCc1cs[c]c1C(N)=O + hydrogen atom ([H]), 118.7

### C=NCCN

C-C: [CH2]N=C + [CH2]N, 71.4
C-N: C=[N] + [CH2]CN, 74.9
C-H: C=N[CH]CN + hydrogen atom ([H]), 86.8
C-N: [CH2]CN=C + amino radical ([NH2]), 87.2
C-H: C=NC[CH]N + hydrogen atom ([H]), 93.0
C-H: [CH]=NCCN + hydrogen atom ([H]), 97.5
N-H: C=NCC[NH] + hydrogen atom ([H]), 100.9